Computed positions (Å) and forces (eV/Å, ±0.009), one bond to hydrogen stretched or pressed. Atoms in the order of the SMILES, hydrogens last

molecule,bond,relaxed length (Å),length (Å),"force on H, away from its neighbour (eV/Å)",energy above the relaxed shape (eV)
CCC[C@H](CC=O)NC(C)=O,C4–H19,1.089,1.415,-4.545,1.003
C=CO[C@H](/C=C\[SiH3])CC(=O)O,C1–H13,1.079,0.992,3.974,0.158
O=C(O)/C=C/C=N\Oc1ccccc1,C10–H19,1.080,0.994,3.929,0.156
NC(=O)/C=C\[C@H](O)S,C5–H12,1.083,0.997,3.814,0.151
FC(F)(F)[C@H]1C=CCC[C@H]1Cc1ccccc1,C9–H23,1.093,1.201,-2.559,0.155
O=[N+]([O-])c1ccc([C@H]2C[C@H]2/C=C/B(O)O)cc1,C9–H22,1.082,0.995,3.840,0.151

**CCC[C@H](CC=O)NC(C)=O**

26
positions, forces
C 0.657 -1.091 -2.521 -0.010 -0.051 -0.008
C 1.526 -0.682 -1.340 0.001 0.013 -0.005
C 1.164 0.680 -0.757 -0.298 -0.086 -0.206
C -0.249 0.746 -0.173 -2.283 -0.834 -2.539
C -0.611 2.155 0.286 -0.192 -0.101 -0.175
C 0.137 2.664 1.485 0.010 -0.044 -0.003
O 0.875 2.001 2.177 0.032 -0.013 0.038
N -0.431 -0.203 0.908 -0.147 0.093 -0.403
C -1.261 -1.271 0.811 -0.087 -0.104 -0.043
C -1.303 -2.170 2.024 -0.011 0.027 -0.031
O -1.941 -1.500 -0.177 -0.044 -0.114 0.074
H 0.674 -0.324 -3.298 -0.007 0.013 -0.005
H 1.017 -2.018 -2.965 0.013 0.005 0.006
H -0.377 -1.252 -2.218 0.050 -0.016 -0.027
H 2.572 -0.651 -1.649 0.015 -0.005 -0.002
H 1.460 -1.438 -0.555 -0.001 -0.011 0.009
H 1.881 0.954 0.020 -0.017 -0.004 0.058
H 1.237 1.437 -1.543 0.003 -0.010 0.023
H -1.182 0.360 -1.165 2.928 1.185 3.270
H -1.676 2.210 0.543 0.043 0.012 0.001
H -0.465 2.874 -0.525 -0.002 -0.004 -0.002
H -0.042 3.725 1.734 -0.009 0.012 -0.006
H 0.121 -0.070 1.738 0.000 0.041 -0.026
H -1.054 -3.181 1.710 0.001 -0.002 0.004
H -2.320 -2.182 2.408 0.012 -0.006 0.002
H -0.622 -1.857 2.812 -0.002 0.004 0.000

**C=CO[C@H](/C=C\[SiH3])CC(=O)O**

23
positions, forces
C -2.682 -0.535 -1.024 -1.623 3.341 -0.839
C -2.027 0.624 -1.029 -0.098 0.114 -0.030
O -0.706 0.841 -0.784 0.011 -0.007 0.010
C 0.104 -0.316 -0.595 -0.024 0.014 0.014
C -0.053 -0.893 0.787 0.018 -0.043 -0.018
C -0.376 -0.182 1.873 -0.011 -0.004 0.031
Si -0.703 1.653 1.991 0.004 -0.013 -0.001
C 1.529 0.147 -0.854 -0.018 0.012 -0.018
C 2.493 -1.003 -0.897 -0.007 -0.043 0.003
O 2.193 -2.169 -0.928 0.016 0.037 0.005
O 3.769 -0.577 -0.918 0.006 -0.004 -0.001
H -3.735 -0.523 -1.254 0.007 0.063 -0.009
H -2.260 -1.406 -0.807 1.701 -3.485 0.867
H -2.521 1.562 -1.236 0.029 -0.010 0.005
H -0.167 -1.068 -1.339 -0.005 -0.015 -0.014
H 0.155 -1.955 0.863 -0.009 0.021 0.000
H -0.431 -0.739 2.804 0.000 0.017 -0.014
H -2.025 2.029 1.456 -0.002 0.001 0.001
H -0.684 1.989 3.430 0.001 0.004 0.001
H 0.347 2.446 1.326 0.003 0.005 0.000
H 1.579 0.661 -1.816 -0.001 -0.006 0.007
H 1.845 0.858 -0.092 0.004 -0.001 0.001
H 4.320 -1.369 -0.971 -0.002 0.001 0.000

**O=C(O)/C=C/C=N\Oc1ccccc1**

23
positions, forces
O -3.352 2.527 -1.928 -0.005 0.003 0.014
C -2.929 2.034 -2.941 0.010 -0.010 -0.031
O -3.446 2.296 -4.159 0.002 0.002 0.013
C -1.801 1.084 -3.034 0.004 0.010 0.033
C -1.150 0.703 -1.926 0.000 -0.008 -0.027
C -0.036 -0.223 -1.993 0.005 0.005 0.039
N 0.665 -0.671 -1.012 -0.012 -0.002 -0.021
O 0.223 -0.155 0.196 -0.013 0.018 0.009
C 0.948 -0.615 1.278 0.086 -0.070 0.044
C 0.527 -0.113 2.504 2.891 -2.398 -0.152
C 1.183 -0.507 3.661 0.078 -0.080 -0.033
C 2.252 -1.397 3.595 -0.048 0.047 0.020
C 2.657 -1.885 2.359 0.045 -0.029 -0.001
C 2.011 -1.502 1.186 -0.022 0.021 -0.023
H -4.169 2.920 -4.017 -0.006 0.000 -0.003
H -1.530 0.722 -4.016 0.000 -0.001 -0.005
H -1.457 1.091 -0.966 -0.002 0.002 0.002
H 0.277 -0.604 -2.956 0.005 -0.009 -0.016
H -0.237 0.522 2.532 -3.021 2.508 0.131
H 0.857 -0.119 4.615 -0.003 0.006 0.004
H 2.762 -1.703 4.496 0.020 -0.016 0.016
H 3.488 -2.574 2.298 -0.024 0.011 0.000
H 2.324 -1.878 0.228 0.009 -0.011 -0.011

**NC(=O)/C=C\[C@H](O)S**

15
positions, forces
N -1.679 -2.007 -0.405 0.024 0.017 0.006
C -0.780 -1.093 0.032 -0.029 -0.036 -0.012
O -0.299 -1.171 1.159 -0.008 0.008 -0.008
C -0.495 -0.005 -0.928 0.021 -0.057 0.090
C 0.425 0.961 -0.791 -0.058 -2.576 2.593
C 1.452 1.178 0.284 0.002 -0.078 0.030
O 2.041 0.045 0.815 0.034 0.022 0.007
S 0.709 2.320 1.522 -0.005 0.007 0.004
H -2.029 -1.995 -1.342 -0.005 -0.002 0.000
H -1.893 -2.783 0.194 -0.002 -0.002 0.001
H -1.133 0.035 -1.801 -0.004 0.006 -0.012
H 0.434 1.664 -1.498 0.050 2.693 -2.700
H 2.257 1.778 -0.140 -0.004 0.005 -0.002
H 1.320 -0.510 1.159 -0.016 -0.011 0.001
H -0.331 1.524 1.801 0.002 0.002 0.001

**FC(F)(F)[C@H]1C=CCC[C@H]1Cc1ccccc1**

32
positions, forces
F 2.450 -1.213 -2.265 0.010 -0.001 -0.008
C 1.825 -2.208 -1.619 -0.014 0.035 0.011
F 2.481 -2.405 -0.470 0.007 -0.011 0.016
F 1.996 -3.318 -2.352 -0.002 -0.018 -0.009
C 0.353 -1.911 -1.431 0.034 0.013 -0.020
C -0.287 -2.966 -0.568 -0.044 0.007 0.032
C -1.324 -2.707 0.228 0.040 -0.017 -0.021
C -1.955 -1.352 0.347 -0.044 -0.020 -0.098
C -1.461 -0.394 -0.734 -0.996 -0.555 -1.948
C 0.054 -0.487 -0.933 -0.068 -0.045 -0.113
C 0.828 -0.088 0.334 -0.042 -0.011 0.042
C 0.534 1.331 0.742 0.021 0.009 -0.014
C 1.033 2.390 -0.021 -0.019 -0.008 0.018
C 0.758 3.707 0.322 0.009 0.023 -0.003
C -0.024 3.990 1.438 -0.019 0.004 0.007
C -0.521 2.946 2.208 0.002 -0.008 0.022
C -0.240 1.627 1.862 -0.015 0.017 0.008
H -0.053 -1.990 -2.445 -0.003 0.000 0.012
H 0.118 -3.969 -0.622 -0.001 -0.002 -0.001
H -1.735 -3.508 0.830 -0.005 -0.004 0.001
H -1.749 -0.947 1.342 0.009 0.019 -0.011
H -3.041 -1.449 0.289 0.006 0.005 0.002
H -1.997 -0.667 -1.774 1.139 0.594 2.213
H -1.741 0.629 -0.487 -0.050 -0.001 -0.079
H 0.338 0.210 -1.724 0.005 -0.006 -0.001
H 1.896 -0.183 0.149 0.014 -0.001 -0.013
H 0.588 -0.771 1.151 0.010 0.005 -0.008
H 1.649 2.177 -0.885 0.006 -0.002 -0.010
H 1.159 4.514 -0.275 -0.004 -0.007 -0.005
H -0.237 5.015 1.707 0.002 -0.014 -0.002
H -1.123 3.155 3.082 0.012 -0.003 -0.016
H -0.621 0.820 2.475 0.004 0.002 -0.008

**O=[N+]([O-])c1ccc([C@H]2C[C@H]2/C=C/B(O)O)cc1**

29
positions, forces
O 3.580 3.684 0.606 0.001 -0.002 0.007
N 3.095 3.120 -0.364 0.004 0.001 0.038
O 3.074 3.580 -1.496 -0.002 0.004 -0.033
C 2.493 1.798 -0.154 -0.006 0.002 -0.028
C 2.491 1.259 1.121 0.011 0.013 0.015
C 1.913 0.010 1.310 -0.013 -0.014 0.026
C 1.346 -0.687 0.244 0.000 -0.008 -0.004
C 0.730 -2.029 0.429 -0.001 -0.038 -0.052
C -0.064 -2.366 1.647 0.533 -2.724 -2.445
C -0.779 -2.197 0.326 0.015 -0.047 -0.045
C -1.623 -1.012 0.118 0.021 -0.003 0.036
C -2.718 -0.975 -0.653 -0.030 0.010 -0.017
B -3.555 0.316 -0.836 0.007 0.029 0.012
O -3.163 1.446 -0.167 -0.008 -0.009 -0.012
O -4.643 0.263 -1.664 0.004 -0.009 0.001
C 1.369 -0.110 -1.030 -0.002 -0.001 -0.008
C 1.941 1.134 -1.240 -0.002 -0.015 -0.002
H 2.934 1.810 1.935 -0.001 0.001 0.002
H 1.902 -0.429 2.298 0.000 0.005 -0.012
H 1.296 -2.842 -0.011 -0.011 0.009 -0.005
H 0.015 -3.362 2.056 0.012 -0.012 -0.057
H -0.208 -1.644 2.317 -0.550 2.798 2.572
H -1.117 -3.099 -0.165 0.005 0.008 0.003
H -1.316 -0.105 0.633 -0.003 0.007 -0.005
H -3.020 -1.882 -1.168 0.006 -0.008 -0.002
H -3.703 2.221 -0.323 0.003 -0.007 0.004
H -5.131 1.082 -1.751 -0.001 -0.001 0.000
H 0.918 -0.639 -1.859 0.003 0.005 0.015
H 1.959 1.595 -2.214 0.005 0.008 -0.002